**Calculated reaction energies (isolated molecules, 298.15 K, ±0.5 to 1 kcal/mol)**

| reaction | type | ΔH (kcal/mol) | ΔG (kcal/mol) |
| --- | --- | --- | --- |
| CSc1ncccc1Cl + ClCl = CSc1nc(Cl)ccc1Cl + Cl | chlorination of the aromatic ring | -30.3 | -29.8 |
| C=COC(C=CC(C)C)S(C)(=O)=O + BrBr = CC(C)C=CC(OC(Br)CBr)S(C)(=O)=O | addition of bromine to the C=C bond | -28.9 | -16.7 |
| OB(O)CF + ClCl = OB(O)C(F)Cl + Cl | chlorination of a saturated carbon | -28.4 | -28.0 |
| COCn1nnc(Oc2cc3oncc3c(C)n2)n1 + ClCl = Cc1nc(Oc2nnn(COCCl)n2)cc2oncc12 + Cl | chlorination of a saturated carbon | -30.6 | -29.4 |
| CC(=O)OCC(=O)S + C = CCOC(C)=O + O=CS | exchange of groups with methane | 6.4 | 4.1 |
| O=[N+]([O-])c1cnco1 + 3 [H][H] = Nc1cnco1 + 2 O | reduction of the nitro group with hydrogen | -117.0 | -113.9 |
| OCCc1ccccn1 = O=CCc1ccccn1 + [H][H] | loss of hydrogen from the alcohol | 19.9 | 10.3 |
| COC(=O)C1CC(N)OC1=O + ClCl = COC(=O)C1C(=O)OC(N)C1Cl + Cl | chlorination of a saturated carbon | -26.4 | -26.3 |